Bonds broken and formed (computed, gas phase, 298.15 K, bond dissociation enthalpies in kJ/mol, ±2 kJ/mol)

CC(C)C=CC=C=O + CCl (chloromethane) → CC (ethane) + CC(Cl)C=CC=C=O: ΔH -12 kJ/mol
  broken: C-C in CC(C)C=CC=C=O 297, C-Cl in CCl (chloromethane) 350
  formed: C-C in CC (ethane) 377, C-Cl in CC(Cl)C=CC=C=O 282